Computed conformers (isolated molecules, atoms numbered as in the SMILES, hydrogens last, ±0.4 kJ/mol)

CC(=O)N[C@@H]1C(=O)NC(=O)[C@H]1P(C)C

conformer: shape | relative energy (kJ/mol)
- 1: C1-C2-N4-C5 -171°; C2-N4-C5-C6 51°; C9-C11-P12-C13 38° | 0.00
- 2: C1-C2-N4-C5 -172°; C2-N4-C5-C6 52°; C9-C11-P12-C13 -74° | 2.53
- 3: C1-C2-N4-C5 172°; C2-N4-C5-C6 -120°; C9-C11-P12-C13 -74° | 6.40
- 4: C1-C2-N4-C5 170°; C2-N4-C5-C6 -174°; C9-C11-P12-C13 -68° | 6.82
- 5: C1-C2-N4-C5 173°; C2-N4-C5-C6 180°; C9-C11-P12-C13 35° | 8.27

CN(CF)C(=O)CC#N

- 1: C1-N2-C3-F4 81°; C1-N2-C5-O6 5°; N2-C5-C7-C8 -64° | 0.00
- 2: C1-N2-C3-F4 71°; C1-N2-C5-O6 -170°; N2-C5-C7-C8 60° | 6.00
- 3: C1-N2-C3-F4 -81°; C1-N2-C5-O6 -8°; N2-C5-C7-C8 179° | 7.31
- 4: C1-N2-C3-F4 69°; C1-N2-C5-O6 6°; N2-C5-C7-C8 71° | 8.22

NC[C@@H]1[C@@H](Cl)[C@@H]1SC[C@@H](N)O

- 1: H12-N1-C2-C3 71°; N1-C2-C3-C4 158°; C4-C6-S7-C8 178°; C6-S7-C8-C9 78°; S7-C8-C9-N10 173°; hydrogen bond O11-H···N1 1.88 Å | 0.00
- 2: H12-N1-C2-C3 175°; N1-C2-C3-C4 152°; C4-C6-S7-C8 88°; C6-S7-C8-C9 -66°; S7-C8-C9-N10 -175° | 9.79
- 3: H12-N1-C2-C3 -61°; N1-C2-C3-C4 -85°; C4-C6-S7-C8 87°; C6-S7-C8-C9 -66°; S7-C8-C9-N10 -174° | 12.49
- 4: H12-N1-C2-C3 -61°; N1-C2-C3-C4 149°; C4-C6-S7-C8 81°; C6-S7-C8-C9 95°; S7-C8-C9-N10 -62° | 14.75
- 5: H12-N1-C2-C3 179°; N1-C2-C3-C4 -78°; C4-C6-S7-C8 64°; C6-S7-C8-C9 79°; S7-C8-C9-N10 -65° | 16.70

NC[C@@H]1[C@@H](Cl)[C@H]1SC[C@@H](N)O

- 1: H12-N1-C2-C3 -64°; N1-C2-C3-C4 154°; C4-C6-S7-C8 128°; C6-S7-C8-C9 86°; S7-C8-C9-N10 -66° | 0.00
- 2: H12-N1-C2-C3 -55°; N1-C2-C3-C4 151°; C4-C6-S7-C8 -78°; C6-S7-C8-C9 -71°; S7-C8-C9-N10 -176° | 5.54
- 3: H12-N1-C2-C3 -158°; N1-C2-C3-C4 42°; C4-C6-S7-C8 159°; C6-S7-C8-C9 -68°; S7-C8-C9-N10 -175° | 8.16
- 4: H12-N1-C2-C3 63°; N1-C2-C3-C4 151°; C4-C6-S7-C8 -96°; C6-S7-C8-C9 74°; S7-C8-C9-N10 63° | 8.44

NC[C@@H]1[C@@H](Cl)[C@H]1SC[C@H](N)O

- 1: H12-N1-C2-C3 -173°; N1-C2-C3-C4 152°; C4-C6-S7-C8 134°; C6-S7-C8-C9 73°; S7-C8-C9-N10 60°; hydrogen bond O11-H···N1 2.00 Å | 0.00
- 2: H12-N1-C2-C3 -54°; N1-C2-C3-C4 150°; C4-C6-S7-C8 -95°; C6-S7-C8-C9 75°; S7-C8-C9-N10 179° | 9.99
- 3: H12-N1-C2-C3 -62°; N1-C2-C3-C4 -77°; C4-C6-S7-C8 -95°; C6-S7-C8-C9 75°; S7-C8-C9-N10 179° | 13.23
- 4: H12-N1-C2-C3 179°; N1-C2-C3-C4 144°; C4-C6-S7-C8 -94°; C6-S7-C8-C9 76°; S7-C8-C9-N10 178° | 13.69
- 5: H12-N1-C2-C3 -179°; N1-C2-C3-C4 -87°; C4-C6-S7-C8 -76°; C6-S7-C8-C9 -79°; S7-C8-C9-N10 71° | 16.32

CC(=O)[C@@]12CCCCC[C@@]1(NN)C[C@@H](C)C2

- 1: C1-C2-C4-C5 34°; C9-C10-N11-N12 60°; C10-N11-N12-H31 88° | 0.00
- 2: C1-C2-C4-C5 44°; C9-C10-N11-N12 67°; C10-N11-N12-H31 28° | 1.01
- 3: C1-C2-C4-C5 46°; C9-C10-N11-N12 61°; C10-N11-N12-H31 151° | 2.90
- 4: C1-C2-C4-C5 46°; C9-C10-N11-N12 60°; C10-N11-N12-H31 153° | 8.72
- 5: C1-C2-C4-C5 176°; C9-C10-N11-N12 65°; C10-N11-N12-H31 92° | 15.55